Vibrations of NN[C@@H]1CCC[C@H]1OC(=O)c1nnsn1, C7H11N5O2S (computed, isolated molecules, harmonic):

Frequencies (harmonic, cm-1): 20, 36, 52, 73, 87, 154, 170, 194, 239, 250, 296, 303, 375, 427, 431, 484, 548, 594, 609, 612, 633, 664, 763, 799, 806, 812, 841, 855, 887, 928, 947, 964, 991, 998, 1023, 1049, 1060, 1129, 1143, 1200, 1213, 1220, 1223, 1252, 1259, 1304, 1317, 1325, 1330, 1331, 1341, 1350, 1395, 1420, 1487, 1492, 1501, 1505, 1522, 1671, 1786, 3040, 3053, 3063, 3080, 3100, 3110, 3121, 3136, 3473, 3483, 3590
Zero-point energy: 127.1 kcal/mol
Entropy at 298.15 K (vibrations below 60 cm^-1 counted as 60): 495.7 J/(mol K)
Rotational constants (GHz): 1.318, 0.268, 0.238